Relaxed molecules, calculated positions (Å). Atoms in no particular order

| atom | x (Å) | y (Å) | z (Å) |
| --- | --- | --- | --- |
| O1 | -0.353 | -1.048 | -1.092 |
| O2 | 1.553 | -0.408 | 0.797 |
| H3 | -0.747 | 2.142 | -1.187 |
| O4 | 1.616 | 2.787 | -0.662 |
| C5 | -2.319 | 0.058 | -0.325 |
| H6 | 3.049 | -0.761 | 2.193 |
| H7 | 3.207 | -1.651 | 0.666 |
| Cl8 | -4.684 | -1.181 | 0.125 |
| C9 | -2.980 | -1.299 | -0.401 |
| C10 | 2.074 | 0.656 | 0.224 |
| H11 | -2.363 | 0.452 | 0.692 |
| H12 | 1.924 | -2.101 | 1.823 |
| H13 | -2.491 | -2.018 | 0.247 |
| C14 | -0.871 | -0.003 | -0.760 |
| H15 | -2.981 | -1.686 | -1.414 |
| C16 | 2.508 | -1.288 | 1.412 |
| C17 | 1.092 | 1.564 | -0.452 |
| O18 | 3.245 | 0.965 | 0.265 |
| H19 | 2.546 | 2.734 | -0.395 |
| C20 | -0.175 | 1.306 | -0.803 |
| H21 | -2.847 | 0.778 | -0.953 |

Bonds of each atom but hydrogen, with their lengths:
O1: C14 1.213
O2: C10 1.316, C16 1.437
O4: C17 1.347, H19 0.969
C5: C9 1.511, H11 1.092, C14 1.513, H21 1.092
Cl8: C9 1.787
C9: C5 1.511, Cl8 1.787, H13 1.084, H15 1.084
C10: O2 1.316, C17 1.499, O18 1.212
C14: O1 1.213, C5 1.513, C20 1.483
C16: O2 1.437, H6 1.086, H7 1.085, H12 1.082
C17: O4 1.347, C10 1.499, C20 1.340
O18: C10 1.212
C20: H3 1.083, C14 1.483, C17 1.340

Double bonds: O1=C14, C10=O18, C17=C20

C17=C20 E: O4 and C14 on opposite sides

SMILES: COC(=O)/C(O)=C\C(=O)CCCl

Atoms in the order of the SMILES: C16, O2, C10, O18, C17, O4, C20, C14, O1, C5, C9, Cl8


| atom | x (Å) | y (Å) | z (Å) |
| --- | --- | --- | --- |
| P1 | -1.490 | -1.747 | -0.842 |
| H2 | 2.420 | 3.458 | 0.092 |
| C3 | 1.380 | 1.831 | 1.051 |
| C4 | 2.652 | 2.542 | 0.631 |
| H5 | 0.761 | 1.565 | -1.056 |
| H6 | 3.253 | 2.756 | 1.508 |
| H7 | -1.871 | -3.305 | 0.961 |
| H8 | 0.746 | -1.509 | -1.723 |
| H9 | -0.846 | 0.504 | 1.316 |
| H10 | 0.510 | -3.087 | -0.970 |
| H11 | -1.200 | -1.803 | 1.611 |
| H12 | -2.909 | -1.894 | 1.127 |
| H13 | 0.812 | -1.658 | 0.042 |
| H14 | -1.797 | 0.173 | -2.647 |
| C15 | 0.321 | -2.021 | -0.860 |
| C16 | -0.625 | 0.687 | 0.269 |
| Cl17 | 3.610 | 1.515 | -0.468 |
| O18 | -1.293 | 0.673 | -2.000 |
| O19 | 1.134 | 1.698 | 2.233 |
| C20 | 0.491 | 1.360 | -0.030 |
| H21 | -2.593 | 0.357 | -0.405 |
| C22 | -1.897 | -2.218 | 0.885 |
| C23 | -1.568 | 0.126 | -0.721 |

Bonds of each atom but hydrogen, with their lengths:
P1: C15 1.832, C22 1.836, C23 1.879
C3: C4 1.517, O19 1.215, C20 1.477
C4: H2 1.088, C3 1.517, H6 1.084, Cl17 1.783
C15: P1 1.832, H8 1.090, H10 1.088, H13 1.089
C16: H9 1.086, C20 1.337, C23 1.478
Cl17: C4 1.783
O18: H14 0.961, C23 1.418
O19: C3 1.215
C20: C3 1.477, H5 1.081, C16 1.337
C22: P1 1.836, H7 1.090, H11 1.089, H12 1.090
C23: P1 1.879, C16 1.478, O18 1.418, H21 1.097

Double bonds: C3=O19, C16=C20

C23 [C@H]: H21, O18, C16 anticlockwise seen from P1
C16=C20 E: C23 and C3 on opposite sides

SMILES: CP(C)[C@H](O)/C=C/C(=O)CCl

Atoms in the order of the SMILES: C15, P1, C22, C23, O18, C16, C20, C3, O19, C4, Cl17


| atom | x (Å) | y (Å) | z (Å) |
| --- | --- | --- | --- |
| H1 | 1.157 | -0.668 | -1.561 |
| H2 | 1.948 | 2.061 | 2.184 |
| H3 | 1.460 | -0.104 | 3.084 |
| C4 | 0.740 | -0.260 | -0.645 |
| O5 | -2.349 | -1.921 | -0.575 |
| Si6 | 1.132 | 0.845 | 2.003 |
| C7 | 1.558 | 0.086 | 0.358 |
| H8 | 2.616 | -0.089 | 0.179 |
| C9 | -0.750 | -0.136 | -0.641 |
| H10 | -2.518 | 0.966 | -1.785 |
| H11 | -0.296 | 1.203 | 2.087 |
| H12 | -0.956 | -1.847 | -2.033 |
| H13 | -1.148 | 0.129 | 0.333 |
| C14 | -1.400 | -1.415 | -1.118 |
| S15 | -1.194 | 1.150 | -1.866 |

Bonds of each atom but hydrogen, with their lengths:
C4: H1 1.086, C7 1.340, C9 1.495
O5: C14 1.205
Si6: H2 1.476, H3 1.475, C7 1.861, H11 1.475
C7: C4 1.340, Si6 1.861, H8 1.087
C9: C4 1.495, H13 1.085, C14 1.512, S15 1.831
C14: O5 1.205, C9 1.512, H12 1.105
S15: C9 1.831, H10 1.339

Double bonds: C4=C7, O5=C14

C9 [C@H]: H13, S15, C4 anticlockwise seen from C14
C4=C7 Z: C9 and Si6 on the same side

SMILES: O=C[C@H](S)/C=C\[SiH3]

Atoms in the order of the SMILES: O5, C14, C9, S15, C4, C7, Si6


| atom | x (Å) | y (Å) | z (Å) |
| --- | --- | --- | --- |
| Si1 | -1.832 | 1.300 | 2.047 |
| H2 | 1.350 | 0.852 | -1.096 |
| C3 | 1.745 | -1.740 | -0.518 |
| H4 | 1.735 | -2.824 | -0.549 |
| H5 | -1.488 | 0.619 | 3.311 |
| C6 | -0.627 | 0.507 | -0.369 |
| C7 | -0.461 | 1.118 | 0.812 |
| H8 | -1.594 | 0.089 | -0.630 |
| H9 | -3.056 | 0.699 | 1.482 |
| H10 | -2.078 | 2.723 | 2.353 |
| O11 | 0.198 | -1.871 | -2.329 |
| H12 | 0.118 | 0.648 | -2.370 |
| H13 | 2.741 | -1.376 | -0.771 |
| H14 | 1.514 | -1.386 | 0.486 |
| C15 | 0.755 | -1.182 | -1.505 |
| C16 | 0.454 | 0.306 | -1.392 |
| H17 | 0.524 | 1.521 | 1.037 |

Bonds of each atom but hydrogen, with their lengths:
Si1: H5 1.476, C7 1.854, H9 1.476, H10 1.476
C3: H4 1.084, H13 1.090, H14 1.089, C15 1.505
C6: C7 1.340, H8 1.085, C16 1.502
C7: Si1 1.854, C6 1.340, H17 1.088
O11: C15 1.210
C15: C3 1.505, O11 1.210, C16 1.522
C16: H2 1.090, C6 1.502, H12 1.089, C15 1.522

Double bonds: C6=C7, O11=C15

C6=C7 E: C16 and Si1 on opposite sides

SMILES: CC(=O)C/C=C/[SiH3]

Atoms in the order of the SMILES: C3, C15, O11, C16, C6, C7, Si1


| atom | x (Å) | y (Å) | z (Å) |
| --- | --- | --- | --- |
| H1 | 3.075 | -3.037 | 1.433 |
| H2 | -4.143 | 1.762 | -0.609 |
| C3 | 2.514 | -2.413 | 0.746 |
| C4 | -1.548 | 2.163 | 0.304 |
| H5 | -0.016 | 0.534 | 1.819 |
| C6 | 0.091 | 0.376 | 0.750 |
| C7 | -2.383 | 3.024 | -0.588 |
| H8 | -2.156 | 4.076 | -0.397 |
| H9 | -4.475 | 3.454 | -0.994 |
| H10 | -0.566 | 1.071 | -1.193 |
| C11 | -0.692 | 1.223 | -0.124 |
| H12 | 1.624 | -1.295 | 2.245 |
| H13 | 2.814 | -4.732 | -0.509 |
| C14 | 3.400 | -3.871 | -0.834 |
| H15 | 4.368 | -3.880 | -0.330 |
| H16 | -4.148 | 2.973 | 0.669 |
| H17 | -2.121 | 2.826 | -1.629 |
| C18 | 0.925 | -0.584 | 0.305 |
| H19 | 1.028 | -0.742 | -0.763 |
| C20 | -3.876 | 2.791 | -0.371 |
| C21 | 1.698 | -1.439 | 1.175 |
| H22 | 3.551 | -3.921 | -1.907 |
| O23 | 2.707 | -2.662 | -0.574 |
| H24 | -1.674 | 2.304 | 1.375 |

Bonds of each atom but hydrogen, with their lengths:
C3: H1 1.084, C21 1.341, O23 1.357
C4: C7 1.495, C11 1.341, H24 1.088
C6: H5 1.086, C11 1.447, C18 1.347
C7: C4 1.495, H8 1.093, H17 1.092, C20 1.527
C11: C4 1.341, C6 1.447, H10 1.087
C14: H13 1.091, H15 1.091, H22 1.085, O23 1.418
C18: C6 1.347, H19 1.085, C21 1.444
C20: H2 1.089, C7 1.527, H9 1.089, H16 1.090
C21: C3 1.341, H12 1.082, C18 1.444
O23: C3 1.357, C14 1.418

Double bonds: C3=C21, C4=C11, C6=C18

C4=C11 E: C7 and C6 on opposite sides
C6=C18 E: C11 and C21 on opposite sides
C21=C3 Z: C18 and O23 on the same side

SMILES: CC/C=C/C=C/C=C\OC

Atoms in the order of the SMILES: C20, C7, C4, C11, C6, C18, C21, C3, O23, C14


| atom | x (Å) | y (Å) | z (Å) |
| --- | --- | --- | --- |
| C1 | -1.127 | -2.166 | -1.255 |
| C2 | 1.589 | 1.250 | -1.517 |
| C3 | -0.405 | -0.633 | 0.946 |
| C4 | 0.623 | 1.097 | -0.524 |
| H5 | -1.867 | -3.020 | 4.550 |
| C6 | -0.459 | -0.962 | -1.435 |
| C7 | 1.063 | 3.384 | 0.063 |
| H8 | 2.993 | 2.600 | -2.417 |
| H9 | -0.390 | 2.161 | 1.057 |
| C10 | -1.379 | -2.300 | 2.455 |
| H11 | 0.867 | 4.253 | 0.677 |
| H12 | -0.112 | -0.056 | 1.811 |
| C13 | -0.092 | -0.182 | -0.335 |
| H14 | 1.855 | 0.424 | -2.162 |
| C15 | -1.639 | -2.683 | 3.570 |
| C16 | -1.073 | -1.846 | 1.133 |
| C17 | -1.433 | -2.614 | 0.023 |
| H18 | -1.950 | -3.551 | 0.171 |
| H19 | -0.241 | -0.611 | -2.435 |
| H20 | -1.414 | -2.756 | -2.114 |
| C21 | 2.236 | 2.471 | -1.654 |
| N22 | 1.990 | 3.535 | -0.886 |
| C23 | 0.362 | 2.205 | 0.282 |

Bonds of each atom but hydrogen, with their lengths:
C1: C6 1.389, C17 1.388, H20 1.081
C2: C4 1.394, H14 1.081, C21 1.389
C3: H12 1.080, C13 1.394, C16 1.397
C4: C2 1.394, C13 1.477, C23 1.395
C6: C1 1.389, C13 1.398, H19 1.082
C7: H11 1.082, N22 1.335, C23 1.389
C10: C15 1.207, C16 1.431
C13: C3 1.394, C4 1.477, C6 1.398
C15: H5 1.061, C10 1.207
C16: C3 1.397, C10 1.431, C17 1.397
C17: C1 1.388, C16 1.397, H18 1.080
C21: C2 1.389, H8 1.083, N22 1.335
N22: C7 1.335, C21 1.335
C23: C4 1.395, C7 1.389, H9 1.081

Triple bond: C10#C15
Aromatic bonds: C1:C6, C1:C17, C2:C4, C2:C21, C3:C13, C3:C16, C4:C23, C6:C13, C7:N22, C7:C23, C16:C17, C21:N22

SMILES: C#Cc1cccc(-c2ccncc2)c1

Atoms in the order of the SMILES: C15, C10, C16, C17, C1, C6, C13, C4, C2, C21, N22, C7, C23, C3